Bonds broken and formed, calculated (gas phase, 298.15 K, bond dissociation enthalpies in kJ/mol, ±3 kJ/mol):

CC(=O)OC(CCCl)Cc1ccccc1 + methane (C) -> CC(CCCl)Cc1ccccc1 + acetic acid (CC(=O)O); broken C-O in CC(=O)OC(CCCl)Cc1ccccc1 381.3, C-H in methane (C) 438.0; formed C-C in CC(CCCl)Cc1ccccc1 371.4, O-H in acetic acid (CC(=O)O) 457.3; ΔH 819.3 - 828.7 = -9.4 kJ/mol